A distorted molecule, computed positions (Å) and forces (eV/Å, ±0.009). Atoms in the order of the SMILES, hydrogens last

# CS(=O)(=O)/C=C/C=N/C=O

Energy above the relaxed shape: 5.802 eV

atom,x (Å),y (Å),z (Å),Fx (eV/Å),Fy (eV/Å),Fz (eV/Å)
C1,-0.408,2.476,-1.593,-7.060,2.441,-8.222
S2,-1.522,1.536,-0.731,6.348,-1.081,-0.417
O3,-1.502,2.209,0.504,-1.789,0.136,1.941
O4,-2.529,1.114,-1.569,-4.339,-0.411,-1.643
C5,-0.462,0.102,-0.655,-2.618,6.309,9.285
C6,-0.142,-0.244,0.596,-0.212,-0.310,0.129
C7,0.505,-1.521,0.858,0.678,0.365,-6.346
N8,0.935,-1.765,1.956,1.549,-4.093,4.187
C9,1.816,-3.372,1.901,-10.752,6.139,5.251
O10,2.710,-3.289,1.333,12.293,-1.006,-8.403
H11,-0.938,3.553,-1.877,1.081,-2.622,0.786
H12,0.399,2.703,-1.204,7.335,1.886,4.870
H13,-0.072,2.097,-2.606,-1.024,-0.147,0.976
H14,-0.287,-0.505,-1.315,1.471,-5.831,-7.688
H15,-0.367,0.319,1.506,-0.048,0.112,-0.571
H16,0.899,-2.129,-0.185,-1.292,1.143,2.308
H17,1.462,-3.700,2.764,-1.621,-3.032,3.554

Bond to hydrogen, length, relaxed length, force on H away from its neighbour:
C1–H11 1.233 1.089 -2.935
C1–H12 0.924 1.086 8.918
C1–H13 1.133 1.086 -1.128
C5–H14 0.914 1.084 9.710
C6–H15 1.093 1.082 -0.408
C7–H16 1.270 1.091 -2.844
C9–H17 0.989 1.096 4.688